# Geometry (calculated, gas phase, Å, at the energy minimum)

## CC(=O)N/C=C\C=C/c1ccccc1, C12H13NO

Rotational constants (GHz): 0.858, 0.634, 0.437

27
CC(=O)N/C=C\C=C/c1ccccc1 C12H13NO
C 1.70 -1.13 -1.99
C 2.12 -1.26 -0.55
O 2.76 -2.20 -0.12
N 1.68 -0.23 0.25
C 1.85 -0.23 1.62
C 1.28 0.65 2.46
C 0.44 1.80 2.12
C -0.54 1.93 1.21
C -1.18 0.92 0.35
C -1.30 -0.42 0.72
C -1.91 -1.34 -0.13
C -2.41 -0.93 -1.36
C -2.31 0.41 -1.74
C -1.71 1.32 -0.88
H 1.94 -0.14 -2.38
H 0.62 -1.26 -2.06
H 2.20 -1.89 -2.58
H 1.10 0.47 -0.16
H 2.49 -1.02 1.98
H 1.57 0.57 3.50
H 0.67 2.69 2.69
H -0.95 2.93 1.09
H -0.91 -0.74 1.68
H -2.00 -2.37 0.18
H -2.88 -1.65 -2.02
H -2.70 0.73 -2.69
H -1.64 2.36 -1.17

## CC(=O)N/C=C\C=C\c1ccccc1, C12H13NO

Rotational constants (GHz): 2.008, 0.217, 0.196

27
CC(=O)N/C=C\C=C\c1ccccc1 C12H13NO
C 3.13 -2.84 2.69
C 3.21 -1.34 2.70
O 4.05 -0.73 3.33
N 2.29 -0.70 1.91
C 2.26 0.68 1.75
C 1.39 1.36 0.99
C 0.32 0.79 0.21
C -0.51 1.53 -0.55
C -1.62 1.05 -1.37
C -2.11 -0.26 -1.29
C -3.16 -0.67 -2.10
C -3.75 0.22 -3.00
C -3.28 1.52 -3.08
C -2.23 1.93 -2.27
H 3.36 -3.20 3.69
H 3.88 -3.23 2.01
H 2.15 -3.21 2.38
H 1.63 -1.27 1.40
H 3.04 1.18 2.32
H 1.50 2.44 0.97
H 0.17 -0.29 0.23
H -0.34 2.60 -0.58
H -1.68 -0.96 -0.59
H -3.53 -1.68 -2.03
H -4.57 -0.11 -3.63
H -3.73 2.22 -3.77
H -1.86 2.95 -2.33

## C#CC=C=CC(C)=O, C7H6O

Rotational constants (GHz): 5.491, 0.917, 0.862

14
C#CC=C=CC(C)=O C7H6O
C 2.13 1.43 -2.44
C 1.92 0.67 -1.52
C 1.69 -0.25 -0.46
C 0.87 -0.00 0.54
C 0.04 0.22 1.52
C -1.41 -0.16 1.45
C -1.92 -0.78 0.18
O -2.12 0.06 2.41
H 2.31 2.11 -3.24
H 2.23 -1.19 -0.48
H 0.36 0.69 2.44
H -2.97 -1.01 0.30
H -1.36 -1.69 -0.04
H -1.77 -0.10 -0.65

## C=C[C@@H]1N[C@@H](Cl)CC[C@]1(C(=O)NCNC)C(=O)OC, C12H20ClN3O3

Rotational constants (GHz): 0.456, 0.255, 0.204

39
C=C[C@@H]1N[C@@H](Cl)CC[C@]1(C(=O)NCNC)C(=O)OC C12H20ClN3O3
C -2.68 0.98 -0.73
C -1.51 1.50 -0.37
C -0.81 1.06 0.88
N -0.43 2.24 1.67
C 0.01 1.96 2.98
Cl -1.33 1.22 4.04
C 1.19 1.02 2.98
C 0.97 -0.19 2.08
C 0.47 0.20 0.68
C 0.01 -1.09 -0.05
O -0.56 -1.97 0.57
N 0.27 -1.18 -1.38
C -0.25 -2.31 -2.11
N -1.68 -2.19 -2.33
C -2.18 -3.33 -3.09
C 1.50 0.95 -0.15
O 1.27 1.46 -1.22
O 2.72 0.95 0.40
C 3.72 1.63 -0.37
H -3.18 0.23 -0.13
H -3.17 1.29 -1.65
H -1.02 2.24 -0.97
H -1.49 0.42 1.45
H -1.18 2.91 1.66
H 0.23 2.89 3.50
H 1.40 0.69 4.00
H 2.05 1.59 2.63
H 1.89 -0.77 2.00
H 0.21 -0.84 2.51
H 0.48 -0.33 -1.87
H 0.02 -3.21 -1.56
H 0.25 -2.33 -3.08
H -2.12 -2.18 -1.42
H -3.26 -3.26 -3.18
H -1.93 -4.30 -2.63
H -1.76 -3.31 -4.09
H 4.63 1.54 0.20
H 3.82 1.15 -1.34
H 3.44 2.67 -0.51

## C=C[C@@H]1N[C@H](Cl)CC[C@]1(C(=O)NCNC)C(=O)OC, C12H20ClN3O3

Rotational constants (GHz): 0.553, 0.210, 0.205

39
C=C[C@@H]1N[C@H](Cl)CC[C@]1(C(=O)NCNC)C(=O)OC C12H20ClN3O3
C 1.79 0.46 3.06
C 1.42 0.97 1.89
C 0.01 1.15 1.43
N -0.95 0.86 2.50
C -2.25 1.39 2.16
Cl -3.32 1.21 3.58
C -2.81 0.63 0.97
C -1.83 0.68 -0.20
C -0.39 0.30 0.18
C 0.54 0.76 -0.97
O 0.33 1.84 -1.51
N 1.58 -0.02 -1.32
C 2.51 0.43 -2.35
N 1.96 0.50 -3.68
C 1.41 -0.76 -4.16
C -0.21 -1.18 0.50
O 0.86 -1.70 0.73
O -1.35 -1.87 0.48
C -1.22 -3.26 0.81
H 1.08 0.09 3.78
H 2.84 0.39 3.32
H 2.18 1.30 1.19
H -0.09 2.19 1.07
H -0.63 1.30 3.35
H -2.23 2.46 1.96
H -3.00 -0.39 1.29
H -3.76 1.08 0.67
H -2.18 0.03 -1.00
H -1.78 1.69 -0.60
H 1.77 -0.84 -0.76
H 2.87 1.42 -2.09
H 3.34 -0.28 -2.34
H 1.26 1.22 -3.69
H 1.03 -0.62 -5.17
H 2.21 -1.50 -4.20
H 0.61 -1.16 -3.54
H -0.57 -3.75 0.09
H -0.80 -3.37 1.80
H -2.22 -3.66 0.76

## C=CCc1c(SCOc2ncn[nH]2)nnn1COC, C10H14N6O2S

Rotational constants (GHz): 0.684, 0.192, 0.171

33
C=CCc1c(SCOc2ncn[nH]2)nnn1COC C10H14N6O2S
C -0.28 4.08 -2.09
C -0.82 3.16 -1.29
C -0.74 1.68 -1.54
C -0.07 0.96 -0.42
C -0.55 0.16 0.59
S -2.21 -0.30 0.91
C -2.20 -1.97 0.21
O -1.19 -2.80 0.77
C -1.35 -3.03 2.09
N -2.27 -3.78 2.66
C -1.93 -3.67 3.97
N -0.87 -2.92 4.23
N -0.51 -2.52 2.99
N 0.49 -0.23 1.38
N 1.59 0.29 0.92
N 1.26 1.02 -0.16
C 2.30 1.66 -0.95
O 2.47 1.06 -2.19
C 3.02 -0.25 -2.09
H -0.37 5.13 -1.89
H 0.27 3.79 -2.99
H -1.36 3.47 -0.41
H -0.20 1.49 -2.47
H -1.74 1.26 -1.63
H -3.19 -2.38 0.39
H -1.98 -1.94 -0.86
H -2.46 -4.18 4.76
H 0.18 -1.80 2.81
H 2.02 2.69 -1.14
H 3.20 1.61 -0.33
H 3.14 -0.62 -3.10
H 2.36 -0.92 -1.53
H 3.99 -0.22 -1.59